## Bond lengths and angles, calculated (gas phase, atoms numbered as in the SMILES, hydrogens last)

### Nc1ccc(NC(=S)Nc2ccco2)cc1

| bond | length (Å) |
| --- | --- |
| N1-C2 | 1.390 |
| C2:C3 | 1.398 |
| C3:C4 | 1.387 |
| C4:C5 | 1.393 |
| C5-N6 | 1.421 |
| N6-C7 | 1.362 |
| C7=S8 | 1.660 |
| C7-N9 | 1.357 |
| N9-C10 | 1.385 |
| C10:C11 | 1.356 |
| C11:C12 | 1.437 |
| C12:C13 | 1.350 |
| C13:O14 | 1.371 |
| C5:C15 | 1.394 |
| C15:C16 | 1.387 |
| C16:C2 | 1.398 |
| O14:C10 | 1.358 |
| N1-H17 | 1.005 |
| N1-H18 | 1.006 |
| C3-H19 | 1.082 |
| C4-H20 | 1.081 |
| N6-H21 | 1.006 |
| N9-H22 | 1.009 |
| C11-H23 | 1.071 |
| C12-H24 | 1.075 |
| C13-H25 | 1.073 |
| C15-H26 | 1.082 |
| C16-H27 | 1.082 |

| angle | value (degrees) |
| --- | --- |
| N1-C2-C3 | 120.5 |
| N1-C2-C16 | 120.6 |
| C3-C2-C16 | 118.8 |
| C2-C3-C4 | 120.5 |
| C3-C4-C5 | 120.5 |
| C4-C5-N6 | 120.3 |
| C4-C5-C15 | 119.1 |
| N6-C5-C15 | 120.5 |
| C5-N6-C7 | 126.3 |
| N6-C7-S8 | 120.7 |
| N6-C7-N9 | 113.8 |
| S8-C7-N9 | 125.5 |
| C7-N9-C10 | 128.1 |
| N9-C10-C11 | 137.1 |

### Nc1snc2cnccc12

| bond | length (Å) |
| --- | --- |
| N1-C2 | 1.379 |
| C2:S3 | 1.705 |
| S3:N4 | 1.638 |
| N4:C5 | 1.336 |
| C5:C6 | 1.429 |
| C6:N7 | 1.304 |
| N7:C8 | 1.376 |
| C8:C9 | 1.364 |
| C9:C10 | 1.420 |
| C10:C2 | 1.393 |
| C10:C5 | 1.422 |
| N1-H11 | 1.007 |
| N1-H12 | 1.006 |
| C6-H13 | 1.083 |
| C8-H14 | 1.080 |
| C9-H15 | 1.082 |

| angle | value (degrees) |
| --- | --- |
| N1-C2-S3 | 124.9 |
| N1-C2-C10 | 127.6 |
| S3-C2-C10 | 107.4 |
| C2-S3-N4 | 97.7 |
| S3-N4-C5 | 107.4 |
| N4-C5-C6 | 124.3 |
| N4-C5-C10 | 117.6 |
| C6-C5-C10 | 118.1 |
| C5-C6-N7 | 122.5 |
| C6-N7-C8 | 118.8 |
| N7-C8-C9 | 124.4 |
| C8-C9-C10 | 117.6 |
| C9-C10-C2 | 131.6 |
| C9-C10-C5 | 118.6 |

### O=CN(CS)CCCO

| bond | length (Å) |
| --- | --- |
| O1=C2 | 1.220 |
| C2-N3 | 1.352 |
| N3-C4 | 1.437 |
| C4-S5 | 1.823 |
| N3-C6 | 1.457 |
| C6-C7 | 1.523 |
| C7-C8 | 1.523 |
| C8-O9 | 1.410 |
| C2-H10 | 1.099 |
| C4-H11 | 1.087 |
| C4-H12 | 1.088 |
| S5-H13 | 1.337 |
| C6-H14 | 1.088 |
| C6-H15 | 1.090 |
| C7-H16 | 1.094 |
| C7-H17 | 1.091 |
| C8-H18 | 1.089 |
| C8-H19 | 1.095 |
| O9-H20 | 0.966 |

| angle | value (degrees) |
| --- | --- |
| O1-C2-N3 | 125.0 |
| C2-N3-C4 | 120.6 |
| C2-N3-C6 | 120.2 |
| C4-N3-C6 | 119.1 |
| N3-C4-S5 | 115.4 |
| N3-C6-C7 | 113.1 |
| C6-C7-C8 | 112.8 |
| C7-C8-O9 | 112.3 |

### NCc1ccc(OC(F)(F)F)[nH]1

| bond | length (Å) |
| --- | --- |
| N1-C2 | 1.465 |
| C2-C3 | 1.490 |
| C3:C4 | 1.374 |
| C4:C5 | 1.426 |
| C5:C6 | 1.365 |
| C6-O7 | 1.378 |
| O7-C8 | 1.353 |
| C8-F9 | 1.319 |
| C8-F10 | 1.329 |
| C8-F11 | 1.333 |
| C6:N12 | 1.362 |
| N12:C3 | 1.370 |
| N1-H13 | 1.010 |
| N1-H14 | 1.012 |
| C2-H15 | 1.092 |
| C2-H16 | 1.094 |
| C4-H17 | 1.076 |
| C5-H18 | 1.075 |
| N12-H19 | 1.005 |

| angle | value (degrees) |
| --- | --- |
| N1-C2-C3 | 109.6 |
| C2-C3-C4 | 132.2 |
| C2-C3-N12 | 120.0 |
| C4-C3-N12 | 107.7 |
| C3-C4-C5 | 108.0 |
| C4-C5-C6 | 105.8 |
| C5-C6-O7 | 130.9 |
| C5-C6-N12 | 109.8 |
| O7-C6-N12 | 119.2 |
| C6-O7-C8 | 115.3 |
| O7-C8-F9 | 107.5 |
| O7-C8-F10 | 112.5 |
| O7-C8-F11 | 112.1 |
| F9-C8-F10 | 108.6 |

### C=C/C(COC(F)(F)F)=N\C

| bond | length (Å) |
| --- | --- |
| C1=C2 | 1.338 |
| C2-C3 | 1.469 |
| C3-C4 | 1.504 |
| C4-O5 | 1.442 |
| O5-C6 | 1.335 |
| C6-F7 | 1.337 |
| C6-F8 | 1.343 |
| C6-F9 | 1.320 |
| C3=N10 | 1.279 |
| N10-C11 | 1.456 |
| C1-H12 | 1.080 |
| C1-H13 | 1.080 |
| C2-H14 | 1.081 |
| C4-H15 | 1.086 |
| C4-H16 | 1.091 |
| C11-H17 | 1.085 |
| C11-H18 | 1.091 |
| C11-H19 | 1.091 |

| angle | value (degrees) |
| --- | --- |
| C1-C2-C3 | 124.2 |
| C2-C3-C4 | 119.0 |
| C2-C3-N10 | 125.7 |
| C4-C3-N10 | 115.2 |
| C3-C4-O5 | 108.1 |
| C4-O5-C6 | 114.6 |
| O5-C6-F7 | 112.9 |
| O5-C6-F8 | 112.3 |
| O5-C6-F9 | 108.6 |
| F7-C6-F8 | 106.3 |
| F7-C6-F9 | 108.5 |
| F8-C6-F9 | 108.0 |
| C3-N10-C11 | 119.1 |

### CC(=O)CC(O)(O)Cc1ccc(C)cc1

| bond | length (Å) |
| --- | --- |
| C1-C2 | 1.498 |
| C2=O3 | 1.216 |
| C2-C4 | 1.516 |
| C4-C5 | 1.529 |
| C5-O6 | 1.414 |
| C5-O7 | 1.397 |
| C5-C8 | 1.530 |
| C8-C9 | 1.504 |
| C9:C10 | 1.394 |
| C10:C11 | 1.392 |
| C11:C12 | 1.392 |
| C12-C13 | 1.503 |
| C12:C14 | 1.396 |
| C14:C15 | 1.388 |
| C15:C9 | 1.396 |
| C1-H16 | 1.091 |
| C1-H17 | 1.085 |
| C1-H18 | 1.090 |
| C4-H19 | 1.090 |
| C4-H20 | 1.088 |
| O6-H21 | 0.963 |
| O7-H22 | 0.969 |
| C8-H23 | 1.090 |
| C8-H24 | 1.090 |
| C10-H25 | 1.083 |
| C11-H26 | 1.083 |
| C13-H27 | 1.091 |
| C13-H28 | 1.089 |
| C13-H29 | 1.089 |
| C14-H30 | 1.083 |
| C15-H31 | 1.081 |

| angle | value (degrees) |
| --- | --- |
| C1-C2-O3 | 122.1 |
| C1-C2-C4 | 117.5 |
| O3-C2-C4 | 120.4 |
| C2-C4-C5 | 110.1 |
| C4-C5-O6 | 104.5 |
| C4-C5-O7 | 111.6 |
| C4-C5-C8 | 111.4 |
| O6-C5-O7 | 111.2 |
| O6-C5-C8 | 111.0 |
| O7-C5-C8 | 107.2 |
| C5-C8-C9 | 112.5 |
| C8-C9-C10 | 120.5 |
| C8-C9-C15 | 121.2 |
| C10-C9-C15 | 118.2 |